Bond dissociation enthalpies of C=CC1=CC1C=O, computed (isolated molecules, 298.15 K, machine-learned potential, ±1.8 kJ/mol)

bond: radicals formed, bond dissociation enthalpy (kJ/mol)
- C-C: [CH]=C + O=CC1[C]=C1, 491
- C-C: C=CC1=C[CH]1 + [CH]=O, 359
- C-H: [CH]=CC1=CC1C=O + [H], 474
- C-H: C=[C]C1=CC1C=O + [H], 452
- C-H: C=CC1=[C]C1C=O + [H], 459
- C-H: C=CC1=C[C]1C=O + [H], 376
- C-H: C=CC1=CC1[C]=O + [H], 377